Enthalpies of homolysis (calculated, gas phase, 298.15 K, machine-learned potential, ±2 kJ/mol)

CN(C)c1ccc2ccc(CO)cc2n1:

bond: radicals formed | enthalpy of homolysis (kJ/mol)
C-N: [CH3] + C[N]c1ccc2ccc(CO)cc2n1 | 311.4
C-N: C[N]C + OCc1ccc2cc[c]nc2c1 | 401.6
C-C: CN(C)c1ccc2cc[c]cc2n1 + [CH2]O | 415.9
C-O: [CH2]c1ccc2ccc(N(C)C)nc2c1 + [OH] | 339.2
C-H: [CH2]N(C)c1ccc2ccc(CO)cc2n1 + [H] | 378.0
C-H: CN(C)c1[c]cc2ccc(CO)cc2n1 + [H] | 462.5
C-H: CN(C)c1c[c]c2ccc(CO)cc2n1 + [H] | 469.6
C-H: CN(C)c1ccc2[c]cc(CO)cc2n1 + [H] | 470.4
C-H: CN(C)c1ccc2c[c]c(CO)cc2n1 + [H] | 476.6
C-H: CN(C)c1ccc2ccc([CH]O)cc2n1 + [H] | 346.6
O-H: CN(C)c1ccc2ccc(C[O])cc2n1 + [H] | 440.7
C-H: CN(C)c1ccc2ccc(CO)[c]c2n1 + [H] | 479.6

C#CCCC=C=CC:

C-C: [C]#C + [CH2]CC=C=CC | 523.8
C-C: C#C[CH2] + [CH2]C=C=CC | 275.4
C-C: C#CC[CH2] + [CH]=C=CC | 333.1
C-C: [CH]=C=CCCC#C + [CH3] | 332.2
C-H: [C]#CCCC=C=CC + [H] | 557.3
C-H: C#C[CH]CC=C=CC + [H] | 373.7
C-H: C#CC[CH]C=C=CC + [H] | 364.5
C-H: C#CCC[C]=C=CC + [H] | 366.8
C-H: C#CCCC=C=[C]C + [H] | 363.8
C-H: C#CCCC=C=C[CH2] + [H] | 370.0